Conformers, calculated (gas phase, atoms numbered as in the SMILES, hydrogens last, ±0.1 kcal/mol):

**O=C(O)[C@@H]1C[C@@H](S)CO1**

{"conformer": "1", "shape": "O1-C2-O3-H10 179°; O1-C2-C4-C5 -57°; C5-C6-S7-H15 -176°; hydrogen bond O3-H···O9 1.90 Å", "delta_e_kcal_per_mol": 0.00}
{"conformer": "2", "shape": "O1-C2-O3-H10 -179°; O1-C2-C4-C5 -58°; C5-C6-S7-H15 68°; hydrogen bond O3-H···O9 1.92 Å", "delta_e_kcal_per_mol": 0.40}
{"conformer": "3", "shape": "O1-C2-O3-H10 -179°; O1-C2-C4-C5 -61°; C5-C6-S7-H15 170°; hydrogen bond O3-H···O9 1.92 Å", "delta_e_kcal_per_mol": 0.93}
{"conformer": "4", "shape": "O1-C2-O3-H10 -1°; O1-C2-C4-C5 92°; C5-C6-S7-H15 66°", "delta_e_kcal_per_mol": 1.00}
{"conformer": "5", "shape": "O1-C2-O3-H10 -1°; O1-C2-C4-C5 90°; C5-C6-S7-H15 -177°", "delta_e_kcal_per_mol": 1.34}

17
O=C(O)[C@@H]1C[C@@H](S)CO1 conformer 1, 0.00 kcal/mol
O 1.056 2.759 0.711
C 0.929 1.631 1.096
O 0.599 1.322 2.354
C 1.148 0.427 0.181
C 0.253 0.482 -1.056
C -0.946 -0.346 -0.605
S -1.897 -0.935 -2.021
C -0.257 -1.439 0.194
O 0.812 -0.776 0.883
H 0.553 0.352 2.386
H 2.207 0.409 -0.076
H 0.744 -0.007 -1.898
H 0.008 1.504 -1.331
H -1.589 0.251 0.042
H -2.873 -1.522 -1.319
H 0.149 -2.199 -0.477
H -0.896 -1.913 0.936

17
O=C(O)[C@@H]1C[C@@H](S)CO1 conformer 2, 0.40 kcal/mol
O -1.297 0.712 2.690
C -0.815 1.129 1.675
O -0.260 2.342 1.575
C -0.786 0.310 0.393
C -0.049 -1.023 0.573
C 0.709 -1.159 -0.747
S -0.282 -1.881 -2.088
C 1.072 0.291 -1.015
O -0.104 1.022 -0.649
H 0.030 2.431 0.652
H -1.819 0.159 0.079
H -0.728 -1.846 0.767
H 0.657 -0.952 1.401
H 1.587 -1.796 -0.659
H -1.121 -0.845 -2.207
H 1.293 0.511 -2.055
H 1.913 0.594 -0.384

17
O=C(O)[C@@H]1C[C@@H](S)CO1 conformer 3, 0.93 kcal/mol
O -1.724 2.613 -0.529
C -1.749 1.472 -0.162
O -2.846 0.710 -0.222
C -0.520 0.776 0.400
C 0.623 0.724 -0.617
C 1.299 -0.603 -0.280
S 2.436 -0.320 1.111
C 0.097 -1.458 0.089
O -0.823 -0.579 0.741
H -2.595 -0.154 0.144
H -0.221 1.306 1.305
H 1.279 1.586 -0.541
H 0.226 0.684 -1.631
H 1.847 -1.014 -1.124
H 2.702 -1.606 1.362
H -0.359 -1.865 -0.819
H 0.326 -2.272 0.773

17
O=C(O)[C@@H]1C[C@@H](S)CO1 conformer 4, 1.00 kcal/mol
O 1.741 -0.252 -1.945
C 1.145 -1.031 -1.255
O 0.916 -2.313 -1.606
C 0.496 -0.717 0.075
C -0.983 -0.311 -0.151
C -1.084 1.020 0.599
S -1.588 0.831 2.334
C 0.341 1.535 0.466
O 1.136 0.377 0.697
H 1.303 -2.434 -2.482
H 0.590 -1.584 0.726
H -1.175 -0.149 -1.213
H -1.678 -1.057 0.218
H -1.817 1.690 0.155
H -0.476 0.193 2.718
H 0.519 1.918 -0.543
H 0.614 2.282 1.204

**O=C(O)[C@@H]1C[C@@H]([N+](=O)[O-])CO1**

{"conformer": "1", "shape": "O1-C2-O3-H12 -1°; O1-C2-C4-C5 89°; C5-C6-N7-O8 -172°", "delta_e_kcal_per_mol": 0.00}
{"conformer": "2", "shape": "O1-C2-O3-H12 179°; O1-C2-C4-C5 -50°; C5-C6-N7-O8 -174°; hydrogen bond O3-H···O11 1.96 Å", "delta_e_kcal_per_mol": 0.03}
{"conformer": "3", "shape": "O1-C2-O3-H12 -1°; O1-C2-C4-C5 -96°; C5-C6-N7-O8 11°", "delta_e_kcal_per_mol": 0.46}
{"conformer": "4", "shape": "O1-C2-O3-H12 -1°; O1-C2-C4-C5 85°; C5-C6-N7-O8 -126°", "delta_e_kcal_per_mol": 0.74}
{"conformer": "5", "shape": "O1-C2-O3-H12 179°; O1-C2-C4-C5 -54°; C5-C6-N7-O8 54°; hydrogen bond O3-H···O11 1.93 Å", "delta_e_kcal_per_mol": 1.44}

18
O=C(O)[C@@H]1C[C@@H]([N+](=O)[O-])CO1 conformer 1, 0.00 kcal/mol
O 0.089 -0.110 2.765
C -0.527 0.606 2.025
O -1.656 1.249 2.373
C -0.191 0.854 0.568
C -0.906 -0.204 -0.313
C 0.240 -0.848 -1.071
N 0.511 -0.154 -2.382
O 1.314 -0.707 -3.116
O -0.052 0.901 -2.617
C 1.426 -0.599 -0.152
O 1.195 0.706 0.347
H -1.845 1.006 3.288
H -0.472 1.867 0.295
H -1.643 0.241 -0.971
H -1.387 -0.966 0.298
H 0.099 -1.893 -1.327
H 1.421 -1.336 0.654
H 2.383 -0.610 -0.665

18
O=C(O)[C@@H]1C[C@@H]([N+](=O)[O-])CO1 conformer 2, 0.03 kcal/mol
O 0.803 -0.372 3.048
C 1.107 -0.701 1.938
O 1.746 -1.846 1.666
C 0.805 0.165 0.721
C -0.664 0.616 0.686
C -1.087 0.306 -0.736
N -0.766 1.434 -1.685
O -1.188 1.304 -2.822
O -0.099 2.370 -1.278
C -0.199 -0.871 -1.094
O 1.053 -0.557 -0.492
H 1.861 -1.879 0.704
H 1.485 1.014 0.739
H -0.778 1.664 0.936
H -1.264 0.026 1.375
H -2.144 0.107 -0.876
H -0.624 -1.784 -0.668
H -0.048 -0.996 -2.162

18
O=C(O)[C@@H]1C[C@@H]([N+](=O)[O-])CO1 conformer 3, 0.46 kcal/mol
O -2.629 -0.289 -1.957
C -1.776 0.306 -1.357
O -1.936 1.556 -0.882
C -0.432 -0.282 -0.984
C -0.470 -0.819 0.467
C 0.757 -0.191 1.101
N 1.985 -1.044 0.917
O 1.933 -1.990 0.150
O 2.971 -0.695 1.546
C 0.935 1.076 0.280
O 0.608 0.680 -1.039
H -2.823 1.833 -1.142
H -0.206 -1.067 -1.701
H -0.452 -1.902 0.502
H -1.350 -0.459 0.997
H 0.690 -0.013 2.169
H 0.245 1.841 0.646
H 1.951 1.459 0.286

18
O=C(O)[C@@H]1C[C@@H]([N+](=O)[O-])CO1 conformer 4, 0.74 kcal/mol
O -1.969 0.229 -1.469
C -1.333 -0.785 -1.359
O -1.854 -2.014 -1.519
C 0.130 -0.852 -0.959
C 0.251 -0.834 0.566
C 0.181 0.662 0.866
N 1.093 1.024 2.000
O 0.599 1.630 2.938
O 2.267 0.703 1.906
C 0.637 1.333 -0.441
O 0.834 0.285 -1.387
H -2.792 -1.897 -1.716
H 0.587 -1.730 -1.407
H 1.235 -1.206 0.842
H -0.518 -1.408 1.078
H -0.801 0.994 1.178
H 1.584 1.853 -0.322
H -0.131 2.015 -0.797

**O=C(O)[C@@H]1CO[C@@H](Br)C1**

{"conformer": "1", "shape": "O1-C2-O3-H10 -1°; O1-C2-C4-C5 105°", "delta_e_kcal_per_mol": 0.00}
{"conformer": "2", "shape": "O1-C2-O3-H10 0°; O1-C2-C4-C5 7°", "delta_e_kcal_per_mol": 0.06}
{"conformer": "3", "shape": "O1-C2-O3-H10 178°; O1-C2-C4-C5 -137°; hydrogen bond O3-H···O6 2.00 Å", "delta_e_kcal_per_mol": 4.64}

16
O=C(O)[C@@H]1CO[C@@H](Br)C1 conformer 1, 0.00 kcal/mol
O -2.053 1.251 0.759
C -0.873 1.204 0.982
O -0.217 2.173 1.653
C 0.079 0.125 0.542
C 0.957 0.608 -0.642
O 0.676 -0.277 -1.728
C 0.240 -1.468 -1.202
Br 1.785 -2.579 -0.581
C -0.627 -1.111 -0.015
H -0.872 2.848 1.873
H 0.720 -0.123 1.385
H 2.015 0.545 -0.391
H 0.721 1.614 -0.978
H -0.212 -2.066 -1.982
H -0.725 -1.915 0.706
H -1.615 -0.829 -0.381

16
O=C(O)[C@@H]1CO[C@@H](Br)C1 conformer 2, 0.06 kcal/mol
O -2.017 1.537 0.566
C -1.672 0.629 -0.142
O -2.305 0.321 -1.292
C -0.501 -0.286 0.086
C 0.175 -0.087 1.449
O 1.544 0.252 1.176
C 1.859 -0.217 -0.070
Br 2.279 -2.175 -0.021
C 0.629 -0.003 -0.925
H -3.024 0.959 -1.389
H -0.842 -1.312 -0.036
H -0.259 0.735 2.009
H 0.152 -1.002 2.038
H 2.780 0.236 -0.413
H 0.587 -0.633 -1.807
H 0.616 1.046 -1.229

16
O=C(O)[C@@H]1CO[C@@H](Br)C1 conformer 3, 4.64 kcal/mol
O 2.185 -1.914 -0.705
C 1.455 -0.966 -0.727
O 1.804 0.161 -1.386
C 0.118 -0.919 -0.012
C -0.970 -0.288 -0.876
O -0.779 1.122 -0.672
C -0.590 1.287 0.696
Br -2.332 1.439 1.616
C 0.177 0.054 1.192
H 1.088 0.810 -1.328
H -0.122 -1.932 0.292
H -1.965 -0.573 -0.534
H -0.874 -0.477 -1.941
H -0.115 2.244 0.870
H -0.283 -0.376 2.075
H 1.202 0.327 1.439

**O=C(O)[C@@H]1CO[C@H](C(=O)O)C1**

{"conformer": "1", "shape": "O1-C2-O3-H12 -2°; O1-C2-C4-C5 121°; O6-C7-C8-O9 -17°; C7-C8-O10-H17 175°", "delta_e_kcal_per_mol": 0.00}
{"conformer": "2", "shape": "O1-C2-O3-H12 0°; O1-C2-C4-C5 99°; O6-C7-C8-O9 -179°; C7-C8-O10-H17 -6°; hydrogen bond O10-H···O6 1.94 Å", "delta_e_kcal_per_mol": 0.17}
{"conformer": "3", "shape": "O1-C2-O3-H12 1°; O1-C2-C4-C5 23°; O6-C7-C8-O9 177°; C7-C8-O10-H17 3°; hydrogen bond O10-H···O6 1.92 Å", "delta_e_kcal_per_mol": 0.47}
{"conformer": "4", "shape": "O1-C2-O3-H12 0°; O1-C2-C4-C5 -88°; O6-C7-C8-O9 -174°; C7-C8-O10-H17 -7°; hydrogen bond O10-H···O6 1.93 Å", "delta_e_kcal_per_mol": 0.70}
{"conformer": "5", "shape": "O1-C2-O3-H12 0°; O1-C2-C4-C5 100°; O6-C7-C8-O9 148°; C7-C8-O10-H17 -177°", "delta_e_kcal_per_mol": 1.20}

19
O=C(O)[C@@H]1CO[C@H](C(=O)O)C1 conformer 1, 0.00 kcal/mol
O 0.510 -1.645 1.432
C -0.572 -1.278 1.059
O -1.614 -2.119 0.905
C -0.966 0.139 0.722
C -1.464 0.270 -0.742
O -0.582 1.190 -1.384
C 0.630 1.208 -0.676
C 1.518 0.042 -1.072
O 1.151 -0.947 -1.647
O 2.785 0.243 -0.665
C 0.221 1.099 0.795
H -1.288 -3.002 1.121
H -1.759 0.416 1.415
H -1.439 -0.689 -1.255
H -2.466 0.687 -0.800
H 1.150 2.136 -0.904
H 3.275 -0.560 -0.881
H -0.104 2.079 1.137
H 1.013 0.730 1.440

19
O=C(O)[C@@H]1CO[C@H](C(=O)O)C1 conformer 2, 0.17 kcal/mol
O 1.401 -1.386 -0.659
C 0.366 -1.710 -0.141
O -0.228 -2.899 -0.363
C -0.452 -0.848 0.786
C -1.594 -0.202 0.001
O -0.985 0.887 -0.679
C 0.054 1.419 0.150
C 1.279 1.737 -0.697
O 2.282 2.170 -0.205
O 1.133 1.550 -2.010
C 0.330 0.379 1.251
H 0.337 -3.376 -0.984
H -0.829 -1.461 1.602
H -2.051 -0.852 -0.740
H -2.361 0.162 0.688
H -0.275 2.366 0.581
H 0.262 1.147 -2.140
H 1.394 0.192 1.355
H -0.063 0.726 2.203

19
O=C(O)[C@@H]1CO[C@H](C(=O)O)C1 conformer 3, 0.47 kcal/mol
O -2.729 -1.029 -0.046
C -2.096 -0.392 -0.846
O -2.668 0.352 -1.811
C -0.598 -0.282 -0.884
C 0.113 -1.443 -0.209
O 1.398 -0.927 0.168
C 1.364 0.502 0.180
C 1.898 1.037 1.499
O 2.009 2.212 1.709
O 2.210 0.100 2.399
C -0.091 0.902 -0.052
H -3.623 0.263 -1.698
H -0.272 -0.170 -1.917
H -0.442 -1.762 0.674
H 0.274 -2.296 -0.864
H 2.009 0.881 -0.615
H 2.052 -0.754 1.966
H -0.628 0.945 0.896
H -0.183 1.861 -0.551

19
O=C(O)[C@@H]1CO[C@H](C(=O)O)C1 conformer 4, 0.70 kcal/mol
O 1.638 2.316 1.133
C 1.014 1.547 0.452
O 1.492 1.023 -0.692
C -0.357 1.023 0.798
C -0.228 -0.235 1.659
O -0.066 -1.305 0.734
C -0.780 -0.992 -0.465
C 0.081 -1.333 -1.675
O -0.266 -1.066 -2.791
O 1.210 -1.993 -1.403
C -1.169 0.492 -0.386
H 2.381 1.376 -0.820
H -0.865 1.814 1.343
H 0.631 -0.230 2.327
H -1.139 -0.380 2.243
H -1.666 -1.625 -0.534
H 1.288 -2.021 -0.438
H -2.230 0.587 -0.163
H -0.966 1.002 -1.323

**O=C(O)[C@@H]1CO[C@H](Cl)C1**

{"conformer": "1", "shape": "O1-C2-O3-H10 1°; O1-C2-C4-C5 -18°", "delta_e_kcal_per_mol": 0.00}
{"conformer": "2", "shape": "O1-C2-O3-H10 -1°; O1-C2-C4-C5 133°", "delta_e_kcal_per_mol": 0.12}
{"conformer": "3", "shape": "O1-C2-O3-H10 -178°; O1-C2-C4-C5 -142°; hydrogen bond O3-H···O6 2.01 Å", "delta_e_kcal_per_mol": 6.08}

16
O=C(O)[C@@H]1CO[C@H](Cl)C1 conformer 1, 0.00 kcal/mol
O 2.244 0.984 0.393
C 1.081 1.016 0.693
O 0.469 2.140 1.115
C 0.149 -0.174 0.728
C 0.698 -1.363 -0.076
O -0.290 -1.666 -1.074
C -1.063 -0.546 -1.269
Cl -0.228 0.644 -2.372
C -1.230 0.083 0.099
H 1.138 2.836 1.095
H 0.039 -0.423 1.784
H 0.827 -2.260 0.522
H 1.639 -1.100 -0.555
H -1.973 -0.824 -1.786
H -1.507 1.131 0.070
H -1.995 -0.479 0.634

16
O=C(O)[C@@H]1CO[C@H](Cl)C1 conformer 2, 0.12 kcal/mol
O -1.511 -0.462 -1.870
C -1.374 0.255 -0.917
O -1.924 1.486 -0.843
C -0.631 -0.075 0.352
C 0.331 1.052 0.795
O 1.551 0.393 1.139
C 1.666 -0.705 0.311
Cl 2.225 -0.203 -1.348
C 0.274 -1.306 0.222
H -2.396 1.625 -1.674
H -1.393 -0.229 1.115
H -0.006 1.591 1.673
H 0.513 1.757 -0.016
H 2.444 -1.355 0.691
H 0.137 -1.974 1.071
H 0.096 -1.850 -0.700

16
O=C(O)[C@@H]1CO[C@H](Cl)C1 conformer 3, 6.08 kcal/mol
O 1.058 2.661 -0.523
C 0.301 1.737 -0.421
O -1.014 1.940 -0.221
C 0.762 0.291 -0.496
C -0.215 -0.606 -1.243
O -1.233 -0.893 -0.277
C -0.593 -1.088 0.967
Cl -1.645 -0.419 2.236
C 0.772 -0.386 0.887
H -1.477 1.094 -0.124
H 1.750 0.302 -0.945
H 0.274 -1.529 -1.563
H -0.702 -0.140 -2.095
H -0.515 -2.150 1.186
H 0.913 0.314 1.706
H 1.566 -1.128 0.929